Enthalpies of isomers, computed (gas phase, 298.15 K)

**C6H6F3NO3 (±1 kJ/mol)**

isomer,enthalpy above the lowest of these (kJ/mol)
CC(=O)O[C@H]1NC(=O)[C@H]1C(F)(F)F,7.0
CC(=O)O[C@H]1NC(=O)[C@@H]1C(F)(F)F,0.0

**C13H15NO2S (±1.1 kJ/mol)**

isomer,enthalpy above the lowest of these (kJ/mol)
C=C[C@H](S/C=C\c1ccc(OC)cc1)C(N)=O,0.2
C=C[C@H](S/C=C/c1ccc(OC)cc1)C(N)=O,0.0

**C10H15O3P (±3 kJ/mol)**

isomer,enthalpy above the lowest of these (kJ/mol)
COP(OC)OCc1ccc(C)cc1,237.8
COP(OC)OCCc1ccccc1,236.6
COP(=O)(Cc1ccc(C)cc1)OC,92.5
CO[P@](C)(=O)OCCc1ccccc1,81.5
CO[P@](C)(=O)OCc1ccc(C)cc1,76.9
O=P(O)(O)CCCCc1ccccc1,3.9
CC(C)(C)c1ccc(P(=O)(O)O)cc1,0.1
C[C@H](CCc1ccccc1)P(=O)(O)O,0.0

**C8H10O2 (±0.8 kJ/mol)**

isomer,enthalpy above the lowest of these (kJ/mol)
C=C/C=C\C=C/C(=O)OC,14.6
C=C/C=C\C=C\C(=O)OC,6.5
C=C/C=C/C=C\C(=O)OC,5.6
C=C/C=C/C=C/C(=O)OC,0.0

**C7H11ClO4S (±1 kJ/mol)**

isomer,enthalpy above the lowest of these (kJ/mol)
CS(=O)(=O)[C@]1(Cl)COCC[C@@H]1C=O,4.1
CS(=O)(=O)[C@]1(Cl)COCC[C@H]1C=O,0.0

**C17H29N3O2S2 (±1.4 kJ/mol)**

isomer,enthalpy above the lowest of these (kJ/mol)
C=CN1CN[C@H]2[C@H]1CCN([C@@H](C)S[C@H]1CCCCS1)[C@@H]2C(=O)OC,24.5
C=CN1CN[C@H]2[C@@H]1CCN([C@H](C)S[C@@H]1CCCCS1)[C@H]2C(=O)OC,6.3
C=CN1CN[C@H]2[C@@H]1CCN([C@@H](C)S[C@@H]1CCCCS1)[C@H]2C(=O)OC,1.8
C=CN1CN[C@H]2[C@H]1CCN([C@@H](C)S[C@@H]1CCCCS1)[C@@H]2C(=O)OC,0.0